## Bond dissociation enthalpies, calculated (isolated molecules, 298.15 K, ±0.5 kcal/mol)

### CCC(C)CCl

bond,radicals formed,bond dissociation enthalpy (kcal/mol)
C-C,methyl radical ([CH3]) + [CH2]C(C)CCl,89.6
C-C,ethyl radical ([CH2]C) + C[CH]CCl,86.2
C-C,CC[CH]CCl + methyl radical ([CH3]),87.5
C-C,C[CH]CC + [CH2]Cl,87.4
C-Cl,[CH2]C(C)CC + chlorine atom ([Cl]),85.7
C-H,[CH2]CC(C)CCl + hydrogen atom ([H]),101.1
C-H,C[CH]C(C)CCl + hydrogen atom ([H]),99.0
C-H,CC[C](C)CCl + hydrogen atom ([H]),95.1
C-H,[CH2]C(CC)CCl + hydrogen atom ([H]),102.2
C-H,CCC(C)[CH]Cl + hydrogen atom ([H]),97.7

### OB(O)COB(O)O

bond,radicals formed,bond dissociation enthalpy (kcal/mol)
B-O,hydroxyl radical ([OH]) + O[B]COB(O)O,150.8
C-B,O[B]O + [CH2]OB(O)O,100.9
C-O,[CH2]B(O)O + [O]B(O)O,91.4
B-O,[O]CB(O)O + O[B]O,133.0
B-O,O[B]OCB(O)O + hydroxyl radical ([OH]),147.8
O-H,[O]B(O)COB(O)O + hydrogen atom ([H]),117.0
C-H,OB(O)[CH]OB(O)O + hydrogen atom ([H]),89.9
O-H,[O]B(O)OCB(O)O + hydrogen atom ([H]),119.4

### CC(=O)c1ccccc1NN

bond,radicals formed,bond dissociation enthalpy (kcal/mol)
C-C,methyl radical ([CH3]) + NNc1ccccc1[C]=O,84.8
C-C,acetyl radical (C[C]=O) + NNc1[c]cccc1,101.1
C-N,CC(=O)c1[c]cccc1 + [NH]N,86.4
N-N,CC(=O)c1ccccc1[NH] + amino radical ([NH2]),58.6
C-H,[CH2]C(=O)c1ccccc1NN + hydrogen atom ([H]),97.0
C-H,CC(=O)c1[c]cccc1NN + hydrogen atom ([H]),110.9
C-H,CC(=O)c1c[c]ccc1NN + hydrogen atom ([H]),114.0
C-H,CC(=O)c1cc[c]cc1NN + hydrogen atom ([H]),112.0
C-H,CC(=O)c1ccc[c]c1NN + hydrogen atom ([H]),112.6
N-H,CC(=O)c1ccccc1[N]N + hydrogen atom ([H]),81.7
N-H,CC(=O)c1ccccc1N[NH] + hydrogen atom ([H]),78.6